Proton affinities (computed, gas phase, 298.15 K, ±0.02 eV)

C=NCNC(C)=O

ion formed: atom; proton affinity (eV)
- C=[NH+]CNC(C)=O: N; 9.547
- C=NCNC(C)=[OH+]: O; 9.538

NCc1nnco1

- NCc1[nH+]nco1: N; 9.296
- [NH3+]Cc1nnco1: N; 9.098
- NCc1n[nH+]co1: N; 8.999

CC(=O)Oc1ccnc(-c2ccccc2)c1

- CC(=O)Oc1cc[nH+]c(-c2ccccc2)c1: N; 10.034
- CC(=[OH+])Oc1ccnc(-c2ccccc2)c1: O; 8.490

COC1COC(ON=O)C1

- C[OH+]C1COC(ON=O)C1: O; 8.760

COC1CCCC1C(C)(C)C

- C[OH+]C1CCCC1C(C)(C)C: O; 8.806

CC(=O)N(C)CCF

- CC(=[OH+])N(C)CCF: O; 9.386

CS(=O)c1cncs1

- CS(=O)c1c[nH+]cs1: N; 9.220
- CS(=[OH+])c1cncs1: O; 9.045

CCc1cccc2cc(N(C)C)[nH]c12

- CCc1cccc2cc([NH+](C)C)[nH]c12: N; 9.506

CC(C)c1cc(C#N)cc([N+](=O)[O-])c1

- CC(C)c1cc(C#[NH+])cc([N+](=O)[O-])c1: N; 8.188

COCC=Cc1cccc(Br)c1

- C[OH+]CC=Cc1cccc(Br)c1: O; 8.581

C=CC(SC=CC=O)S(C)=O

- C=CC(SC=CC=O)S(C)=[OH+]: O; 9.507
- C=CC(SC=CC=[OH+])S(C)=O: O; 9.297

C#CN1CC(C(=O)OC)CC1=O

- C#CN1CC(C(=O)OC)CC1=[OH+]: O; 9.112
- C#CN1CC(C(=[OH+])OC)CC1=O: O; 8.470
- C#CN1CC(C(=O)[OH+]C)CC1=O: O; 7.384